# Electron affinities of radicals (computed, isolated molecules, 298.15 K, ±2 kJ/mol)

radical: anion, electron affinity (kJ/mol)
[CH2]C(=O)NCCC(C)C#N: [CH2-]C(=O)NCCC(C)C#N, 179
CC(=O)[N]CCC(C)C#N: CC(=O)[N-]CCC(C)C#N, 302
C[C](C#N)CCNC(C)=O: CC(=O)NCC[C-](C)C#N, 155
[CH2]S(=O)(=O)CC(=O)Nc1cccc(O)c1: [CH2-]S(=O)(=O)CC(=O)Nc1cccc(O)c1, 280
CS(=O)(=O)[CH]C(=O)Nc1cccc(O)c1: CS(=O)(=O)[CH-]C(=O)Nc1cccc(O)c1, 328
CS(=O)(=O)CC(=O)[N]c1cccc(O)c1: CS(=O)(=O)CC(=O)[N-]c1cccc(O)c1, 329
CS(=O)(=O)CC(=O)Nc1cccc([O])c1: CS(=O)(=O)CC(=O)Nc1cccc([O-])c1, 257
[CH2]C(=O)Oc1cnccc1C=O: [CH2-]C(=O)Oc1cnccc1C=O, 258
[C]#CCNS(=O)(=O)CC=O: [C-]#CCNS(=O)(=O)CC=O, 376
C#CC[N]S(=O)(=O)CC=O: C#CC[N-]S(=O)(=O)CC=O, 344
C#CCNS(=O)(=O)[CH]C=O: C#CCNS(=O)(=O)[CH-]C=O, 319
COC[N]C(=O)c1cccc(Cl)c1: COC[N-]C(=O)c1cccc(Cl)c1, 319
[NH]C(=O)c1ccc2ccc(S)cc2n1: [NH-]C(=O)c1ccc2ccc(S)cc2n1, 301
NC(=O)c1ccc2ccc([S])cc2n1: NC(=O)c1ccc2ccc([S-])cc2n1, 278
[O]P(=O)(O)OP(=O)(O)OCCF: O=P([O-])(O)OP(=O)(O)OCCF, 519
[O]P(=O)(OCCF)OP(=O)(O)O: O=P(O)(O)OP(=O)([O-])OCCF, 531
O=C1[CH]C(C(F)(F)F)CCN1O: O=C1[CH-]C(C(F)(F)F)CCN1O, 224
[O]N1CCC(C(F)(F)F)CC1=O: O=C1CC(C(F)(F)F)CCN1[O-], 179